# Calculated conformers (gas phase, atoms numbered as in the SMILES, hydrogens last, from a machine-learned potential, ±0.1 kcal/mol)

## CCOc1cc(C(=O)N[C@]2(Cl)COCN2)cc(C(=O)OC)c1NC

conformer: shape | ΔE (kcal/mol)
1: C1-C2-O3-C4 -178°; C2-O3-C4-C5 97°; C5-C6-C7-O8 166°; C6-C7-N9-C10 -172°; C7-N9-C10-Cl11 70°; hydrogen bond N23-H···O19 1.84 Å | 0.00
2: C1-C2-O3-C4 -77°; C2-O3-C4-C5 -4°; C5-C6-C7-O8 16°; C6-C7-N9-C10 172°; C7-N9-C10-Cl11 -74°; hydrogen bond N15-H···O8 2.18 Å; hydrogen bond N23-H···O19 1.82 Å | 0.07
3: C1-C2-O3-C4 179°; C2-O3-C4-C5 -1°; C5-C6-C7-O8 18°; C6-C7-N9-C10 173°; C7-N9-C10-Cl11 -87°; hydrogen bond N15-H···O8 1.98 Å; hydrogen bond N23-H···O19 1.82 Å | 0.60
4: C1-C2-O3-C4 -76°; C2-O3-C4-C5 -5°; C5-C6-C7-O8 -11°; C6-C7-N9-C10 -173°; C7-N9-C10-Cl11 71° | 2.16
5: C1-C2-O3-C4 76°; C2-O3-C4-C5 8°; C5-C6-C7-O8 161°; C6-C7-N9-C10 -170°; C7-N9-C10-Cl11 74°; hydrogen bond N23-H···O19 1.82 Å | 2.19

## O=C(O)[C@H](Cc1ccc(Cl)cc1)C(F)F

1: O1-C2-O3-H16 0°; O1-C2-C4-C5 60°; C2-C4-C5-C6 61°; C4-C5-C6-C7 -96°; C2-C4-C13-F14 -180° | 0.00
2: O1-C2-O3-H16 1°; O1-C2-C4-C5 108°; C2-C4-C5-C6 -61°; C4-C5-C6-C7 -92°; C2-C4-C13-F14 176° | 0.58
3: O1-C2-O3-H16 -1°; O1-C2-C4-C5 -66°; C2-C4-C5-C6 -63°; C4-C5-C6-C7 88°; C2-C4-C13-F14 -66° | 0.83
4: O1-C2-O3-H16 -2°; O1-C2-C4-C5 -114°; C2-C4-C5-C6 58°; C4-C5-C6-C7 78°; C2-C4-C13-F14 -56° | 1.31
5: O1-C2-O3-H16 0°; O1-C2-C4-C5 83°; C2-C4-C5-C6 160°; C4-C5-C6-C7 -71°; C2-C4-C13-F14 -66° | 2.40

## Cc1ccc([C@H](F)Cc2ccco2)cc1

1: C4-C5-C6-F7 -155°; C5-C6-C8-C9 -64°; C6-C8-C9-C10 111° | 0.00
2: C4-C5-C6-F7 31°; C5-C6-C8-C9 -177°; C6-C8-C9-C10 -113° | 0.88
3: C4-C5-C6-F7 36°; C5-C6-C8-C9 55°; C6-C8-C9-C10 -100° | 1.36
4: C4-C5-C6-F7 38°; C5-C6-C8-C9 55°; C6-C8-C9-C10 -103° | 1.38
5: C4-C5-C6-F7 29°; C5-C6-C8-C9 57°; C6-C8-C9-C10 -95° | 1.43

## C[P@](CF)c1nc(CCCc2cccc(Br)c2)ccc1S

1: C1-P2-C3-F4 75°; C1-P2-C5-N6 27°; N6-C7-C8-C9 -123°; C7-C8-C9-C10 63°; C8-C9-C10-C11 -75° | 0.00
2: C1-P2-C3-F4 -49°; C1-P2-C5-N6 -4°; N6-C7-C8-C9 -95°; C7-C8-C9-C10 65°; C8-C9-C10-C11 -177° | 2.09
3: C1-P2-C3-F4 -50°; C1-P2-C5-N6 -3°; N6-C7-C8-C9 -70°; C7-C8-C9-C10 178°; C8-C9-C10-C11 180° | 2.10
4: C1-P2-C3-F4 -50°; C1-P2-C5-N6 -4°; N6-C7-C8-C9 -97°; C7-C8-C9-C10 65°; C8-C9-C10-C11 -177° | 2.11
5: C1-P2-C3-F4 -40°; C1-P2-C5-N6 117°; N6-C7-C8-C9 46°; C7-C8-C9-C10 57°; C8-C9-C10-C11 54° | 2.78

## CC(=O)c1ccc(-c2ccccc2)cn1

1: C1-C2-C4-C5 -178°; C6-C7-C8-C9 38° | 0.00
2: C1-C2-C4-C5 -2°; C6-C7-C8-C9 -39° | 5.76

## C[C@]1(C(=O)c2cncs2)N[C@H]([N+](=O)[O-])C[C@@H]2CCC[C@@H]21

1: C1-C2-C3-O4 101°; C2-C3-C5-C6 -3°; N10-C11-N12-O13 147°; C1 on C2 equatorial; C3 on C2 axial; N12 on C11 equatorial; C17 on C16 equatorial; C19 on C20 axial | 0.00
2: C1-C2-C3-O4 -110°; C2-C3-C5-C6 -7°; N10-C11-N12-O13 -146°; C1 on C2 equatorial; C3 on C2 axial; N12 on C11 equatorial; C17 on C16 equatorial; C19 on C20 axial | 1.20
3: C1-C2-C3-O4 -110°; C2-C3-C5-C6 178°; N10-C11-N12-O13 -150°; C1 on C2 equatorial; C3 on C2 axial; N12 on C11 equatorial; C17 on C16 equatorial; C19 on C20 axial | 2.37